Reaction enthalpies from bond strengths, computed (gas phase, 298.15 K, bond dissociation enthalpies in kcal/mol, ±0.4 kcal/mol):

CCC(=O)SC + O (water) → CSC(=O)O + CC (ethane): ΔH -2.5 kcal/mol
  broken: C-C in CCC(=O)SC 82.6, O-H in O (water) 118.6
  formed: C-O in CSC(=O)O 102.7, C-H in CC (ethane) 101.0